Calculated forces (kcal/mol/Å, ±0.2) and positions (Å), distorted molecules. Atoms in the order of the SMILES, hydrogens last

## C[S@@](=O)COCOC[Si](C)(C)C

Energy above the relaxed shape: 45.3 kcal/mol

atom Fx Fy Fz x y z
C1 -37.0 -21.6 44.7 -0.632 4.037 -0.634
S2 17.8 17.2 -81.6 0.501 3.029 0.413
O3 -26.7 -25.5 28.9 -0.269 1.982 1.049
C4 82.4 6.8 29.3 1.133 2.195 -1.178
O5 -77.9 8.0 -36.5 0.171 1.588 -1.844
C6 70.2 90.3 -104.9 0.307 0.246 -2.347
O7 -48.8 -94.0 115.0 0.618 -0.565 -1.435
C8 51.7 -55.7 24.1 -0.650 -0.770 -0.580
Si9 -59.8 100.9 -8.6 -0.128 -1.891 0.989
C10 -5.8 8.9 -8.6 1.233 -0.986 1.832
C11 58.4 -68.0 -74.0 0.259 -3.480 0.435
C12 44.5 -10.1 16.5 -1.729 -1.863 2.062
H13 32.7 12.3 3.9 -1.438 3.419 -1.127
H14 -11.5 8.3 4.8 -1.127 4.612 0.133
H15 14.6 7.3 -25.2 -0.085 4.749 -1.190
H16 0.5 0.5 3.3 1.849 1.460 -0.781
H17 -22.0 -5.3 14.1 1.774 2.907 -1.789
H18 -25.0 4.7 0.4 1.250 0.266 -2.991
H19 -9.9 0.1 11.6 -0.542 0.072 -3.008
H20 1.8 3.0 -9.7 -1.398 -1.308 -1.158
H21 -4.3 23.7 1.0 -1.012 0.158 -0.221
H22 4.2 11.3 11.9 1.521 -1.588 2.686
H23 3.9 -18.9 11.6 0.896 0.060 2.003
H24 9.2 -3.6 -5.3 2.077 -0.897 1.165
H25 -4.9 7.0 -0.3 -0.506 -4.058 -0.084
H26 7.7 -19.8 31.4 0.600 -4.115 1.201
H27 -40.2 9.6 25.9 1.190 -3.509 -0.286
H28 -18.3 -0.1 -8.7 -2.506 -2.386 1.550
H29 -2.0 -9.5 -6.3 -1.990 -0.850 2.398
H30 -5.5 11.8 -8.7 -1.499 -2.488 2.959

## CO/C(CP(C)C)=N/CC(C)=O

Energy above the relaxed shape: 211.3 kcal/mol

atom Fx Fy Fz x y z
C1 -48.9 -109.1 1.5 0.297 -0.459 -2.894
O2 3.8 29.6 -62.4 -0.468 -1.162 -1.817
C3 -310.5 -131.0 13.7 0.149 -1.145 -0.650
C4 52.8 -103.2 9.5 -0.894 -1.742 0.363
P5 17.4 93.1 -17.6 -2.241 -0.904 1.170
C6 8.7 -52.8 -113.9 -1.265 0.802 1.698
C7 -86.7 -84.1 126.6 -3.033 -0.092 -0.384
N8 335.3 149.2 57.5 1.108 -0.637 -0.370
C9 -647.5 315.7 13.0 1.885 -0.548 0.882
C10 -0.4 -35.4 -35.5 2.193 0.996 1.314
C11 -157.6 -322.7 -184.6 2.625 1.997 0.344
O12 -6.5 8.3 61.8 2.100 1.258 2.460
H13 -2.7 81.4 14.3 0.491 0.505 -2.689
H14 31.1 -14.6 -15.2 1.226 -0.948 -2.846
H15 14.4 16.6 10.3 -0.294 -0.736 -3.788
H16 -50.2 19.6 -54.9 -0.178 -2.216 1.285
H17 32.9 34.7 29.2 -1.446 -2.644 -0.194
H18 -27.6 -25.3 15.7 -0.580 1.254 0.883
H19 32.0 -3.2 73.6 -0.626 0.553 2.436
H20 -41.2 44.9 30.0 -2.062 1.435 1.754
H21 -24.3 -19.8 -9.1 -3.370 -0.984 -0.862
H22 97.1 74.0 -89.1 -2.439 0.217 -1.068
H23 10.4 5.1 -9.4 -3.910 0.477 -0.064
H24 29.1 -12.0 5.1 1.150 -0.794 1.667
H25 585.2 -276.2 -21.2 2.602 -0.847 0.862
H26 33.6 -16.6 30.6 1.637 2.230 -0.304
H27 6.7 3.8 16.4 3.162 1.549 -0.514
H28 113.5 330.1 104.1 2.852 2.803 0.521

## COC(=O)C/N=C\c1ccc(F)cc1

Energy above the relaxed shape: 192.4 kcal/mol

atom Fx Fy Fz x y z
C1 302.4 -112.5 -43.3 2.594 -2.378 2.626
O2 -288.6 205.9 -45.5 1.523 -1.843 2.672
C3 148.6 2.8 -111.9 1.353 -0.724 1.791
O4 -119.1 -74.6 153.1 2.287 -0.299 0.795
C5 -42.4 -39.0 -85.0 0.077 -0.067 1.830
N6 8.9 139.5 -62.8 0.054 1.284 1.660
C7 10.7 15.1 95.8 -0.231 1.945 0.535
C8 65.8 33.6 102.5 -0.707 1.389 -0.725
C9 -263.0 108.5 -131.6 -1.712 1.891 -1.300
C10 -28.1 81.3 43.0 -2.358 1.271 -2.540
C11 -42.9 -43.4 -167.4 -1.705 0.169 -2.924
F12 4.0 15.7 72.2 -2.115 -0.275 -4.403
C13 10.1 103.8 96.7 -0.610 -0.480 -2.560
C14 150.0 -297.9 -91.3 -0.173 0.429 -1.366
H15 -6.2 -23.9 -9.8 3.418 -1.629 2.864
H16 -3.2 13.2 31.6 2.852 -2.843 1.597
H17 -0.4 -16.8 12.2 2.676 -3.148 3.360
H18 20.2 -12.9 14.3 -0.593 -0.489 1.011
H19 -34.0 -23.8 75.8 -0.432 -0.241 2.679
H20 8.3 -66.0 -6.1 -0.323 3.138 0.653
H21 36.9 -36.7 -12.3 -2.349 2.792 -0.910
H22 71.3 -27.7 56.7 -3.316 1.703 -3.233
H23 7.4 -2.3 6.2 -0.110 -1.277 -3.066
H24 -17.0 58.2 7.0 0.660 -0.301 -0.997

## OCc1cccc(Cc2ccccc2)c1

Energy above the relaxed shape: 110.7 kcal/mol

atom Fx Fy Fz x y z
O1 96.8 58.6 -20.5 -3.536 2.248 -1.076
C2 -9.3 2.4 -20.4 -3.630 1.891 0.284
C3 87.6 -103.0 40.6 -2.407 1.346 0.825
C4 -31.8 15.3 -32.1 -1.703 1.699 2.018
C5 -54.6 117.6 49.1 -0.540 0.954 2.436
C6 1.8 -45.7 7.5 -0.065 -0.077 1.726
C7 -74.4 236.1 103.0 -0.753 -0.760 0.655
C8 34.1 -134.7 -122.2 -0.121 -1.688 -0.072
C9 -17.3 -71.0 89.3 1.283 -1.404 -0.754
C10 -181.2 -55.2 107.0 2.491 -2.089 -0.267
C11 78.3 93.9 -108.6 3.665 -1.884 -0.682
C12 96.8 -114.6 92.8 3.730 -0.815 -1.729
C13 -46.6 132.3 -107.9 2.682 -0.221 -2.104
C14 -101.0 59.5 -46.4 1.451 -0.478 -1.634
C15 53.0 -3.3 25.0 -1.917 0.062 0.257
H16 -84.0 -49.0 -5.2 -2.606 2.819 -1.112
H17 -16.0 -1.2 12.9 -4.370 1.113 0.256
H18 -19.7 17.6 22.3 -3.889 2.758 0.830
H19 20.3 -31.7 -7.1 -2.094 2.635 2.532
H20 -0.7 -50.1 -48.2 -0.122 1.544 3.381
H21 26.2 -23.3 -6.5 0.812 -0.432 2.198
H22 58.7 2.6 26.2 -0.999 -2.037 -0.835
H23 -10.7 -17.1 1.8 0.164 -2.509 0.573
H24 14.4 14.4 -37.5 2.259 -2.736 0.660
H25 34.0 -21.4 18.1 4.549 -2.293 -0.342
H26 45.8 12.8 -21.7 4.671 -0.511 -2.006
H27 1.5 -25.9 18.5 2.762 0.645 -2.830
H28 31.9 -10.6 3.9 0.525 0.086 -1.960
H29 -33.7 -5.1 -33.7 -2.251 -0.308 -0.658

## OB(O)/C=C/C=C\C1CC1

Energy above the relaxed shape: 5.9 kcal/mol

atom Fx Fy Fz x y z
O1 3.8 -4.9 0.9 -1.220 3.354 -0.289
B2 22.4 -9.6 6.4 0.080 3.495 0.098
O3 -2.9 3.5 -0.8 0.552 4.770 0.271
C4 -136.2 -25.1 -40.0 1.031 2.235 0.344
C5 33.9 29.4 10.4 0.458 0.984 0.150
C6 -2.6 -2.1 -0.9 1.231 -0.226 0.347
C7 0.5 -1.4 0.1 0.777 -1.482 0.184
C8 0.2 0.5 0.1 -0.576 -1.889 -0.218
C9 -0.4 -0.4 0.1 -1.150 -3.149 0.387
C10 -0.2 0.2 0.0 -0.728 -3.144 -1.047
H11 0.4 0.6 0.2 -1.647 4.205 -0.395
H12 0.0 -0.2 0.0 1.468 4.796 0.542
H13 79.6 4.1 23.1 1.989 2.317 0.623
H14 1.6 5.6 0.6 -0.578 0.884 -0.151
H15 -0.5 -0.1 -0.1 2.264 -0.092 0.650
H16 -0.2 0.0 0.0 1.467 -2.300 0.367
H17 0.0 -0.2 0.0 -1.284 -1.101 -0.423
H18 0.1 0.0 0.0 -2.206 -3.156 0.609
H19 0.0 0.1 -0.1 -0.530 -3.678 1.095
H20 0.2 0.0 -0.1 0.178 -3.669 -1.309
H21 0.0 0.0 0.1 -1.494 -3.147 -1.807

## C=C(C)/C(C)=C/Cl

Energy above the relaxed shape: 6.2 kcal/mol

atom Fx Fy Fz x y z
C1 -0.8 -0.2 -1.6 0.491 0.985 1.503
C2 1.7 -2.0 1.8 0.352 -0.061 0.673
C3 0.5 -0.2 0.8 0.904 -1.404 1.059
C4 -6.1 1.4 -11.3 -0.335 0.085 -0.623
C5 -0.8 0.7 -1.0 -0.878 1.429 -1.003
C6 -19.5 3.4 -37.0 -0.449 -0.991 -1.414
Cl7 28.0 0.8 56.1 -1.302 -0.988 -3.111
H8 0.0 0.3 -0.1 0.109 1.965 1.265
H9 0.1 -0.2 0.1 0.997 0.867 2.450
H10 0.1 0.0 -0.2 1.641 -1.754 0.336
H11 -0.4 0.0 -0.7 1.385 -1.347 2.033
H12 -0.3 -0.2 0.0 0.115 -2.155 1.115
H13 0.3 -0.8 0.3 -1.356 1.396 -1.977
H14 0.0 -0.1 0.2 -1.610 1.766 -0.270
H15 0.3 0.0 0.2 -0.078 2.168 -1.035
H16 -3.2 -2.8 -7.7 -0.064 -1.962 -1.155